Bond lengths and angles, calculated (isolated molecules, atoms numbered as in the SMILES, hydrogens last):

**C=CN1CCO[C@@H](C(C)=O)C1**

bond    length (Å)
C1=C2   1.339
C2-N3   1.390
N3-C4   1.449
C4-C5   1.514
C5-O6   1.419
O6-C7   1.414
C7-C8   1.522
C8-C9   1.500
C8=O10  1.211
C7-C11  1.516
C11-N3  1.455

angle      value (degrees)
C1-C2-N3   127.3
C2-N3-C4   116.8
C2-N3-C11  114.5
C4-N3-C11  112.3
N3-C4-C5   109.5
C4-C5-O6   111.6
C5-O6-C7   110.3
O6-C7-C8   109.4
O6-C7-C11  110.9
C8-C7-C11  111.3
C7-C8-C9   117.9
C7-C8-O10  119.1
C9-C8-O10  123.0
C7-C11-N3  109.3

**C=CN1CCO[C@@H](C(C)C)C1**

bond    length (Å)
C1=C2   1.339
C2-N3   1.389
N3-C4   1.448
C4-C5   1.513
C5-O6   1.414
O6-C7   1.421
C7-C8   1.521
C8-C9   1.525
C8-C10  1.524
C7-C11  1.518
C11-N3  1.457

angle      value (degrees)
C1-C2-N3   127.4
C2-N3-C4   116.7
C2-N3-C11  114.4
C4-N3-C11  112.8
N3-C4-C5   109.3
C4-C5-O6   111.5
C5-O6-C7   111.2
O6-C7-C8   107.4
O6-C7-C11  109.4
C8-C7-C11  113.4
C7-C8-C9   111.5
C7-C8-C10  110.3
C9-C8-C10  110.3
C7-C11-N3  110.6

**C=CN1CCO[C@@H](C(F)(F)F)C1**

bond    length (Å)
C1=C2   1.338
C2-N3   1.393
N3-C4   1.457
C4-C5   1.511
C5-O6   1.420
O6-C7   1.405
C7-C8   1.516
C8-F9   1.331
C8-F10  1.332
C8-F11  1.341
C7-C12  1.520
C12-N3  1.449

angle      value (degrees)
C1-C2-N3   127.4
C2-N3-C4   114.4
C2-N3-C12  116.1
C4-N3-C12  112.4
N3-C4-C5   109.4
C4-C5-O6   110.5
C5-O6-C7   110.3
O6-C7-C8   106.6
O6-C7-C12  112.0
C8-C7-C12  111.6
C7-C8-F9   111.5
C7-C8-F10  112.4
C7-C8-F11  109.8
F9-C8-F10  107.8

**C=CN1CCO[C@@H](CC)C1**

bond    length (Å)
C1=C2   1.339
C2-N3   1.388
N3-C4   1.449
C4-C5   1.515
C5-O6   1.414
O6-C7   1.421
C7-C8   1.513
C8-C9   1.521
C7-C10  1.517
C10-N3  1.457

angle      value (degrees)
C1-C2-N3   127.5
C2-N3-C4   116.8
C2-N3-C10  114.6
C4-N3-C10  112.5
N3-C4-C5   109.5
C4-C5-O6   111.6
C5-O6-C7   110.7
O6-C7-C8   107.8
O6-C7-C10  109.7
C8-C7-C10  112.2
C7-C8-C9   112.6
C7-C10-N3  110.5

**C=CN1CCO[C@@H](CN)C1**

bond    length (Å)
C1=C2   1.339
C2-N3   1.389
N3-C4   1.449
C4-C5   1.514
C5-O6   1.415
O6-C7   1.422
C7-C8   1.509
C8-N9   1.458
C7-C10  1.515
C10-N3  1.457

angle      value (degrees)
C1-C2-N3   127.4
C2-N3-C4   116.7
C2-N3-C10  114.5
C4-N3-C10  112.6
N3-C4-C5   109.5
C4-C5-O6   111.3
C5-O6-C7   110.6
O6-C7-C8   106.8
O6-C7-C10  109.9
C8-C7-C10  112.5
C7-C8-N9   109.4
C7-C10-N3  110.2

**C=CN1CCO[C@@H](N)C1**

bond   length (Å)
C1=C2  1.339
C2-N3  1.389
N3-C4  1.448
C4-C5  1.514
C5-O6  1.416
O6-C7  1.428
C7-N8  1.426
C7-C9  1.516
C9-N3  1.455

angle     value (degrees)
C1-C2-N3  127.3
C2-N3-C4  116.9
C2-N3-C9  114.7
C4-N3-C9  112.9
N3-C4-C5  109.3
C4-C5-O6  111.4
C5-O6-C7  110.9
O6-C7-N8  110.5
O6-C7-C9  109.6
N8-C7-C9  109.9
C7-C9-N3  110.6